Computed bonds broken and formed (gas phase, 298.15 K, bond dissociation enthalpies in kJ/mol, ±2 kJ/mol)

CS(=O)(=O)CC(=O)NCC1CC1 + ClCl (chlorine) → ClC1CC1 (chlorocyclopropane) + CS(=O)(=O)CC(=O)NCCl
Broken: C-C in CS(=O)(=O)CC(=O)NCC1CC1 390.3, Cl-Cl in ClCl (chlorine) 242.0
Formed: C-Cl in ClC1CC1 (chlorocyclopropane) 383.8, C-Cl in CS(=O)(=O)CC(=O)NCCl 321.7
ΔH = 632.3 - 705.5 = -73.2 kJ/mol

CS(=O)(=O)CC(=O)NCO + N (ammonia) → NNCO + CS(=O)(=O)CC=O
Broken: N-C in CS(=O)(=O)CC(=O)NCO 429.8, N-H in N (ammonia) 448.6
Formed: N-N in NNCO 273.5, C-H in CS(=O)(=O)CC=O 380.8
ΔH = 878.4 - 654.3 = 224.1 kJ/mol